Conformers (computed, isolated molecules, atoms numbered as in the SMILES, hydrogens last, from a machine-learned potential, ±0.1 kcal/mol):

CS(=O)(=O)CSC(=O)CF

| conformer | shape | relative energy (kcal/mol) |
| --- | --- | --- |
| 1 | C1-S2-C5-S6 -64°; S2-C5-S6-C7 100°; C5-S6-C7-O8 -3°; S6-C7-C9-F10 0° | 0.00 |
| 2 | C1-S2-C5-S6 65°; S2-C5-S6-C7 91°; C5-S6-C7-O8 15°; S6-C7-C9-F10 -162° | 3.43 |
| 3 | C1-S2-C5-S6 -125°; S2-C5-S6-C7 76°; C5-S6-C7-O8 10°; S6-C7-C9-F10 -162° | 3.68 |

c1cnnc(/N=N/[C@@H]2CCCC[C@@H]3COc4nc[nH]c4[C@H]3C2)c1

| conformer | shape | relative energy (kcal/mol) |
| --- | --- | --- |
| 1 | N4-C5-N6-N7 41°; N6-N7-C8-C9 -121°; hydrogen bond N19-H···N4 2.08 Å | 0.00 |
| 2 | N4-C5-N6-N7 -179°; N6-N7-C8-C9 118°; hydrogen bond N19-H···N4 2.30 Å; hydrogen bond N19-H···N6 2.28 Å | 0.77 |
| 3 | N4-C5-N6-N7 -178°; N6-N7-C8-C9 158°; hydrogen bond N19-H···N6 2.30 Å | 0.77 |
| 4 | N4-C5-N6-N7 52°; N6-N7-C8-C9 -113°; hydrogen bond N19-H···N4 2.06 Å | 0.78 |
| 5 | N4-C5-N6-N7 -170°; N6-N7-C8-C9 161° | 0.93 |

c1cnnc(/N=N/[C@@H]2CCCC[C@H]3COc4nc[nH]c4[C@H]3C2)c1

| conformer | shape | relative energy (kcal/mol) |
| --- | --- | --- |
| 1 | N4-C5-N6-N7 41°; N6-N7-C8-C9 -125°; hydrogen bond N19-H···N4 2.07 Å | 0.00 |
| 2 | N4-C5-N6-N7 175°; N6-N7-C8-C9 113°; hydrogen bond N19-H···N4 2.18 Å | 0.09 |
| 3 | N4-C5-N6-N7 60°; N6-N7-C8-C9 -102° | 5.62 |